Conformers of C=C[C@H](S/C=C/C#N)c1ccc(N)cc1 (calculated, isolated molecules, atoms numbered as in the SMILES, hydrogens last, machine-learned potential, ±0.1 kcal/mol):

conformer: shape | ΔE (kcal/mol)
1: C1-C2-C3-S4 -114°; C2-C3-S4-C5 59°; C3-S4-C5-C6 166°; C2-C3-C9-C10 -119°; C11-C12-N13-H24 -26° | 0.00
2: C1-C2-C3-S4 129°; C2-C3-S4-C5 177°; C3-S4-C5-C6 -169°; C2-C3-C9-C10 69°; C11-C12-N13-H24 157° | 0.30
3: C1-C2-C3-S4 -109°; C2-C3-S4-C5 -172°; C3-S4-C5-C6 -165°; C2-C3-C9-C10 -117°; C11-C12-N13-H24 157° | 0.54
4: C1-C2-C3-S4 4°; C2-C3-S4-C5 -76°; C3-S4-C5-C6 168°; C2-C3-C9-C10 -158°; C11-C12-N13-H24 -158° | 0.68
5: C1-C2-C3-S4 8°; C2-C3-S4-C5 65°; C3-S4-C5-C6 -179°; C2-C3-C9-C10 -141°; C11-C12-N13-H24 -27° | 0.74